Conformers, calculated (isolated molecules, atoms numbered as in the SMILES, hydrogens last, ±0.1 kcal/mol)

C[Si](C)(CC(F)(F)F)c1cccnc1NN

conformer: shape, ΔE (kcal/mol)
1: C1-Si2-C4-C5 -53°; Si2-C4-C5-F6 -178°; C1-Si2-C9-C10 126°; N13-C14-N15-N16 -11°; C14-N15-N16-H29 90°, 0.00
2: C1-Si2-C4-C5 -41°; Si2-C4-C5-F6 69°; C1-Si2-C9-C10 7°; N13-C14-N15-N16 -10°; C14-N15-N16-H29 90°, 0.43
3: C1-Si2-C4-C5 -8°; Si2-C4-C5-F6 63°; C1-Si2-C9-C10 120°; N13-C14-N15-N16 14°; C14-N15-N16-H29 -85°, 1.00
4: C1-Si2-C4-C5 63°; Si2-C4-C5-F6 60°; C1-Si2-C9-C10 118°; N13-C14-N15-N16 -12°; C14-N15-N16-H29 90°, 1.38
5: C1-Si2-C4-C5 -161°; Si2-C4-C5-F6 66°; C1-Si2-C9-C10 -22°; N13-C14-N15-N16 -10°; C14-N15-N16-H29 -24°, 1.64

CN(C)C1(/C=N/c2ccnnc2)CCC1

1: C1-N2-C4-C5 -64°; N2-C4-C5-N6 124°; C5-N6-C7-C8 130°, 0.00
2: C1-N2-C4-C5 -64°; N2-C4-C5-N6 126°; C5-N6-C7-C8 -132°, 0.02
3: C1-N2-C4-C5 64°; N2-C4-C5-N6 -124°; C5-N6-C7-C8 53°, 0.14
4: C1-N2-C4-C5 -164°; N2-C4-C5-N6 -137°; C5-N6-C7-C8 131°, 0.41
5: C1-N2-C4-C5 71°; N2-C4-C5-N6 -132°; C5-N6-C7-C8 53°, 0.44

N#CC/C=C/c1ccc(F)cc1

1: C2-C3-C4-C5 -1°; C4-C5-C6-C7 16°, 0.00
2: C2-C3-C4-C5 123°; C4-C5-C6-C7 -166°, 0.76
3: C2-C3-C4-C5 124°; C4-C5-C6-C7 -9°, 0.78

CS[C@@]1(C)Cc2ccccc2[C@@]1(CCO)S(C)(=O)=O

1: C1-S2-C3-C4 -155°; C11-C12-C13-C14 -179°; C12-C13-C14-O15 -89°; C13-C14-O15-H36 81°; C11-C12-S16-C17 -66°; hydrogen bond O15-H···O18 1.91 Å, 0.00
2: C1-S2-C3-C4 -60°; C11-C12-C13-C14 87°; C12-C13-C14-O15 -62°; C13-C14-O15-H36 84°; C11-C12-S16-C17 62°; hydrogen bond O15-H···O19 1.95 Å, 1.13
3: C1-S2-C3-C4 -167°; C11-C12-C13-C14 55°; C12-C13-C14-O15 100°; C13-C14-O15-H36 -73°; C11-C12-S16-C17 168°; hydrogen bond O15-H···O18 1.88 Å, 1.88
4: C1-S2-C3-C4 -62°; C11-C12-C13-C14 -176°; C12-C13-C14-O15 163°; C13-C14-O15-H36 77°; C11-C12-S16-C17 58°, 2.15
5: C1-S2-C3-C4 60°; C11-C12-C13-C14 70°; C12-C13-C14-O15 85°; C13-C14-O15-H36 -80°; C11-C12-S16-C17 59°; hydrogen bond O15-H···O19 2.10 Å, 2.21

CS[C@@]1(C)Cc2ccccc2[C@]1(CCO)S(C)(=O)=O

1: C1-S2-C3-C4 -169°; C11-C12-C13-C14 173°; C12-C13-C14-O15 -180°; C13-C14-O15-H36 -179°; C11-C12-S16-C17 56°, 0.00
2: C1-S2-C3-C4 -53°; C11-C12-C13-C14 -58°; C12-C13-C14-O15 -92°; C13-C14-O15-H36 78°; C11-C12-S16-C17 -179°; hydrogen bond O15-H···O19 1.89 Å, 0.47
3: C1-S2-C3-C4 -169°; C11-C12-C13-C14 -177°; C12-C13-C14-O15 -62°; C13-C14-O15-H36 -35°; C11-C12-S16-C17 59°, 0.98
4: C1-S2-C3-C4 -52°; C11-C12-C13-C14 172°; C12-C13-C14-O15 -175°; C13-C14-O15-H36 71°; C11-C12-S16-C17 57°, 1.02
5: C1-S2-C3-C4 -149°; C11-C12-C13-C14 -63°; C12-C13-C14-O15 -91°; C13-C14-O15-H36 81°; C11-C12-S16-C17 -180°; hydrogen bond O15-H···O19 1.89 Å, 1.19

C=C(C)C[C@@H](O)[C@@H](O)CC(C)=O

1: C1-C2-C4-C5 86°; C2-C4-C5-O6 -61°; C4-C5-O6-H21 44°; C4-C5-C7-O8 53°; C5-C7-O8-H23 179°; hydrogen bond O8-H···O12 2.04 Å, 0.00
2: C1-C2-C4-C5 15°; C2-C4-C5-O6 63°; C4-C5-O6-H21 -45°; C4-C5-C7-O8 61°; C5-C7-O8-H23 -177°; hydrogen bond O8-H···O12 2.06 Å, 0.24
3: C1-C2-C4-C5 14°; C2-C4-C5-O6 64°; C4-C5-O6-H21 -45°; C4-C5-C7-O8 66°; C5-C7-O8-H23 73°; hydrogen bond O8-H···O12 2.02 Å, 0.53
4: C1-C2-C4-C5 122°; C2-C4-C5-O6 -178°; C4-C5-O6-H21 -176°; C4-C5-C7-O8 175°; C5-C7-O8-H23 103°; hydrogen bond O8-H···O12 1.90 Å, 0.65
5: C1-C2-C4-C5 -2°; C2-C4-C5-O6 65°; C4-C5-O6-H21 77°; C4-C5-C7-O8 -62°; C5-C7-O8-H23 -170°; hydrogen bond O6-H···O8 2.25 Å; hydrogen bond O8-H···O12 2.09 Å, 2.13